Computed effects of one substituent (gas phase, 298.15 K, ±2 kJ/mol):

Bond dissociation enthalpy

substituent,molecule,product,bond dissociation enthalpy (kJ/mol)
aminomethyl,CC(=O)OCS(=O)(=O)NCCN,[CH2]OC(C)=O + NCCN[S](=O)=O,285
chloro,CC(=O)OCS(=O)(=O)NCCl,[CH2]OC(C)=O + O=[S](=O)NCCl,289
hydroxymethyl,CC(=O)OCS(=O)(=O)NCCO,[CH2]OC(C)=O + O=[S](=O)NCCO,291
amino,CC(=O)OCS(=O)(=O)NCN,[CH2]OC(C)=O + NCN[S](=O)=O,292
bromo,CC(=O)OCS(=O)(=O)NCBr,[CH2]OC(C)=O + O=[S](=O)NCBr,294
carbamoyl,CC(=O)OCS(=O)(=O)NCC(N)=O,[CH2]OC(C)=O + NC(=O)CN[S](=O)=O,294
vinyl,C=CCNS(=O)(=O)COC(C)=O,C=CCN[S](=O)=O + [CH2]OC(C)=O,294
methoxy,COCNS(=O)(=O)COC(C)=O,COCN[S](=O)=O + [CH2]OC(C)=O,299
methoxycarbonyl,COC(=O)CNS(=O)(=O)COC(C)=O,COC(=O)CN[S](=O)=O + [CH2]OC(C)=O,301
formyl,CC(=O)OCS(=O)(=O)NCC=O,[CH2]OC(C)=O + O=CCN[S](=O)=O,302
fluoro,CC(=O)OCS(=O)(=O)NCF,[CH2]OC(C)=O + O=[S](=O)NCF,302
hydroxy,CC(=O)OCS(=O)(=O)NCO,[CH2]OC(C)=O + O=[S](=O)NCO,303

substituent,molecule,product,bond dissociation enthalpy (kJ/mol)
isopropyl,CC(C)CN(C)[N+](=O)[O-],[CH2]N(CC(C)C)[N+](=O)[O-] + [H],387
aminomethyl,CN(CCN)[N+](=O)[O-],[CH2]N(CCN)[N+](=O)[O-] + [H],389
benzyl,CN(CCc1ccccc1)[N+](=O)[O-],[CH2]N(CCc1ccccc1)[N+](=O)[O-] + [H],390
4-methoxyphenyl,COc1ccc(CN(C)[N+](=O)[O-])cc1,[CH2]N(Cc1ccc(OC)cc1)[N+](=O)[O-] + [H],394
methylsulfinyl,CN(CS(C)=O)[N+](=O)[O-],[CH2]N(CS(C)=O)[N+](=O)[O-] + [H],394
2-thienyl,CN(Cc1cccs1)[N+](=O)[O-],[CH2]N(Cc1cccs1)[N+](=O)[O-] + [H],395
dimethylamino,CN(C)CN(C)[N+](=O)[O-],[CH2]N(CN(C)C)[N+](=O)[O-] + [H],395
phenoxy,CN(COc1ccccc1)[N+](=O)[O-],[CH2]N(COc1ccccc1)[N+](=O)[O-] + [H],397
4-fluorophenyl,CN(Cc1ccc(F)cc1)[N+](=O)[O-],[CH2]N(Cc1ccc(F)cc1)[N+](=O)[O-] + [H],398
acetoxy,CC(=O)OCN(C)[N+](=O)[O-],[CH2]N(COC(C)=O)[N+](=O)[O-] + [H],399
cyano,CN(CC#N)[N+](=O)[O-],[CH2]N(CC#N)[N+](=O)[O-] + [H],402
fluoro,CN(CF)[N+](=O)[O-],[CH2]N(CF)[N+](=O)[O-] + [H],404

Deprotonation enthalpy

substituent,molecule,product,deprotonation enthalpy (kJ/mol)
carboxy,CC(=O)OCC(=O)CC(=O)O,CC(=O)OCC(=O)[CH-]C(=O)O,1365
nitro,CC(=O)OCC(=O)C[N+](=O)[O-],CC(=O)OCC(=O)[CH-][N+](=O)[O-],1370
ethynyl,C#CCC(=O)COC(C)=O,C#C[CH-]C(=O)COC(C)=O,1436
2-hydroxyethyl,CC(=O)OCC(=O)CCCO,CC(=O)OCC(=O)[CH-]CCO,1460
mercapto,CC(=O)OCC(=O)CS,CC(=O)OCC(=O)[CH-]S,1460
bromo,CC(=O)OCC(=O)CBr,CC(=O)OCC(=O)[CH-]Br,1475
hydroxymethyl,CC(=O)OCC(=O)CCO,CC(=O)OCC(=O)[CH-]CO,1479
benzyl,CC(=O)OCC(=O)CCc1ccccc1,CC(=O)OCC(=O)[CH-]Cc1ccccc1,1484
cyclopropyl,CC(=O)OCC(=O)CC1CC1,CC(=O)OCC(=O)[CH-]C1CC1,1495
amino,CC(=O)OCC(=O)CN,CC(=O)OCC(=O)[CH-]N,1499
isopropyl,CC(=O)OCC(=O)CC(C)C,CC(=O)OCC(=O)[CH-]C(C)C,1503
methyl,CCC(=O)COC(C)=O,C[CH-]C(=O)COC(C)=O,1507